# Acidities, calculated (isolated molecules, 298.15 K, ±0.5 kcal/mol)

## O=S(=O)(NCc1ccccc1)c1cccc(S)c1

ion formed: atom, deprotonation enthalpy (kcal/mol)
O=S(=O)(NCc1ccccc1)c1cccc([S-])c1: S, 329.4
O=S(=O)([N-]Cc1ccccc1)c1cccc(S)c1: N, 337.6

## CC(=O)OC1CCN([N+](=O)[O-])CC1

[CH2-]C(=O)OC1CCN([N+](=O)[O-])CC1: C, 361.3

## Cc1c[nH]c(C(C)(C)C)n1

Cc1c[n-]c(C(C)(C)C)n1: N, 349.3

## CC(=O)c1ccncc1C1CC1

[CH2-]C(=O)c1ccncc1C1CC1: C, 354.8

## CC(=O)c1nc(C(C)C)co1

[CH2-]C(=O)c1nc(C(C)C)co1: C, 359.3

## C#CCCC(O)Br

[C-]#CCCC(O)Br: C, 363.5

## CSCNC(=O)NCN

CSC[N-]C(=O)NCN: N, 350.7
CSCNC(=O)[N-]CN: N, 351.4

## CC(CS(C)(=O)=O)C1CCCCO1

[CH2-]S(=O)(=O)CC(C)C1CCCCO1: C, 365.4
CC([CH-]S(C)(=O)=O)C1CCCCO1: C, 368.7

## CC(=O)OC(CF)CS(C)(=O)=O

CC(=O)OC([CH-]S(C)(=O)=O)CF: C, 351.5
[CH2-]C(=O)OC(CF)CS(C)(=O)=O: C, 353.8
[CH2-]S(=O)(=O)CC(CF)OC(C)=O: C, 359.7